# Calculated vibrations (isolated molecules, harmonic)

## FC(F)(F)Oc1cc(C[C@H]2CCC[C@H]3C[C@@H]3C2)c2cnncc2c1, C18H19F3N2O

Vibrational wavenumbers, cm⁻¹: 19, 30, 30, 46, 64, 98, 112, 126, 156, 177, 204, 213, 254, 277, 283, 300, 314, 323, 359, 378, 398, 420, 442, 448, 465, 480, 508, 518, 533, 543, 571, 615, 627, 642, 680, 708, 747, 755, 785, 806, 812, 838, 851, 861, 864, 894, 898, 901, 913, 925, 928, 932, 954, 962, 964, 988, 1020, 1034, 1047, 1069, 1085, 1088, 1094, 1123, 1130, 1150, 1170, 1193, 1209, 1219, 1230, 1237, 1244, 1249, 1259, 1270, 1274, 1288, 1296, 1308, 1312, 1334, 1336, 1348, 1352, 1364, 1376, 1382, 1397, 1403, 1429, 1454, 1460, 1463, 1487, 1489, 1495, 1499, 1503, 1503, 1522, 1610, 1644, 1666, 3015, 3020, 3021, 3026, 3028, 3033, 3065, 3065, 3068, 3075, 3077, 3118, 3135, 3143, 3164, 3179, 3194, 3225, 3229
Zero-point energy: 909 kJ/mol
Entropy at 298.15 K (vibrations below 60 cm^-1 counted as 60): 607.3 J/(mol K)
Rotational constants (GHz): 0.368, 0.123, 0.102

## FC(F)(F)Oc1cc(C[C@H]2CCC[C@@H]3C[C@@H]3C2)c2cnncc2c1, C18H19F3N2O

Vibrational wavenumbers, cm⁻¹: 19, 26, 30, 49, 64, 105, 107, 115, 129, 162, 198, 214, 268, 272, 280, 286, 314, 320, 339, 383, 409, 429, 442, 462, 465, 506, 522, 534, 542, 558, 585, 622, 627, 640, 681, 705, 729, 744, 769, 790, 803, 814, 824, 863, 876, 894, 903, 904, 916, 928, 930, 942, 960, 964, 969, 986, 1021, 1037, 1050, 1069, 1088, 1095, 1114, 1135, 1141, 1160, 1171, 1183, 1193, 1209, 1219, 1231, 1244, 1255, 1268, 1276, 1280, 1295, 1308, 1313, 1325, 1336, 1354, 1361, 1373, 1390, 1398, 1406, 1410, 1420, 1429, 1438, 1454, 1463, 1481, 1490, 1499, 1499, 1503, 1503, 1518, 1610, 1643, 1666, 2998, 2999, 3011, 3023, 3029, 3037, 3040, 3054, 3063, 3072, 3082, 3137, 3147, 3152, 3164, 3180, 3194, 3230, 3235
Zero-point energy: 910 kJ/mol
Entropy at 298.15 K (vibrations below 60 cm^-1 counted as 60): 609.6 J/(mol K)
Rotational constants (GHz): 0.369, 0.124, 0.102

## FC(F)(F)Oc1cc(Cl)ccc1C(F)(F)F, C8H3ClF6O

Vibrational wavenumbers, cm⁻¹: 34, 48, 68, 78, 89, 149, 207, 216, 245, 276, 311, 359, 403, 432, 471, 483, 509, 546, 570, 595, 609, 634, 646, 702, 717, 764, 792, 848, 874, 904, 970, 984, 1069, 1121, 1150, 1193, 1203, 1218, 1251, 1259, 1283, 1314, 1322, 1349, 1444, 1534, 1630, 1655, 3218, 3231, 3240
Zero-point energy: 276 kJ/mol
Entropy at 298.15 K (vibrations below 60 cm^-1 counted as 60): 492.8 J/(mol K)
Rotational constants (GHz): 0.565, 0.390, 0.253

## FC(F)(F)Oc1cc(/N=C\c2ccccc2)n[nH]1, C11H8F3N3O

Vibrational wavenumbers, cm⁻¹: 16, 25, 30, 62, 82, 96, 139, 191, 237, 267, 348, 353, 384, 409, 442, 454, 476, 516, 536, 589, 621, 633, 645, 650, 684, 705, 718, 756, 764, 795, 815, 860, 873, 921, 931, 978, 990, 993, 1010, 1017, 1050, 1060, 1107, 1158, 1174, 1175, 1203, 1223, 1232, 1249, 1305, 1312, 1324, 1357, 1406, 1429, 1474, 1501, 1528, 1532, 1614, 1629, 1649, 1700, 3104, 3174, 3186, 3195, 3204, 3211, 3293, 3681
Zero-point energy: 481 kJ/mol
Entropy at 298.15 K (vibrations below 60 cm^-1 counted as 60): 514.6 J/(mol K)
Rotational constants (GHz): 0.859, 0.221, 0.195

## FC(F)(F)Oc1cc2c(cn1)CCN2, C8H7F3N2O

Vibrational wavenumbers, cm⁻¹: 27, 76, 124, 136, 174, 251, 265, 323, 329, 420, 425, 465, 526, 536, 569, 625, 636, 670, 706, 749, 758, 797, 826, 847, 895, 905, 941, 960, 999, 1058, 1085, 1166, 1187, 1199, 1230, 1242, 1249, 1268, 1281, 1309, 1323, 1351, 1365, 1425, 1476, 1493, 1518, 1538, 1649, 1675, 3016, 3051, 3118, 3125, 3181, 3220, 3615
Zero-point energy: 397 kJ/mol
Entropy at 298.15 K (vibrations below 60 cm^-1 counted as 60): 435.2 J/(mol K)
Rotational constants (GHz): 2.219, 0.345, 0.317

## FC(F)(F)Oc1cc2c(nn1)CCCCCC2, C11H13F3N2O

Vibrational wavenumbers, cm⁻¹: 22, 40, 58, 100, 117, 150, 198, 219, 238, 253, 322, 334, 346, 383, 428, 435, 460, 489, 518, 546, 593, 622, 635, 659, 705, 734, 767, 783, 790, 807, 845, 862, 873, 911, 921, 967, 991, 1027, 1032, 1066, 1112, 1139, 1148, 1170, 1181, 1192, 1221, 1244, 1252, 1260, 1274, 1275, 1306, 1321, 1324, 1356, 1373, 1386, 1392, 1404, 1412, 1421, 1458, 1476, 1484, 1493, 1498, 1509, 1529, 1596, 1639, 3020, 3022, 3034, 3041, 3050, 3059, 3063, 3078, 3083, 3086, 3110, 3136, 3201
Zero-point energy: 623 kJ/mol
Entropy at 298.15 K (vibrations below 60 cm^-1 counted as 60): 501.4 J/(mol K)
Rotational constants (GHz): 1.171, 0.230, 0.217